Geometry (calculated, gas phase, Å, at the energy minimum)

24
C8H13NO2
C 2.0823 1.4168 -2.6339
H -4.1224 -0.1021 2.2002
H -0.6938 -0.3927 2.5777
H -0.9049 -3.1430 0.3468
O -2.8283 -0.2900 0.3247
C -1.1087 -1.0808 1.8399
H 2.6020 2.3081 -2.9549
H 0.7861 -0.6771 -1.7216
C 1.7796 2.4122 -0.3898
H 2.3247 3.2408 -0.8354
O -3.2741 -0.4329 2.5214
H 2.3308 2.0716 0.4882
H 0.8131 2.7837 -0.0455
C -2.4769 -0.5578 1.4400
C 1.6054 1.3005 -1.3839
C -0.4837 -2.2973 -0.1931
H -1.1905 -1.9793 -0.9647
C 0.4081 -0.0905 0.2681
H -1.2570 -2.0340 2.3497
C 0.9017 0.0937 -0.9711
H 0.4400 -2.6214 -0.6699
H 1.9571 0.6209 -3.3555
N -0.1917 -1.2400 0.7502
H 0.5012 0.6908 1.0124
SMILES: C=C(C)/C=C/N(C)CC(=O)O

26
C6H15NO3S
O -0.2428 -1.2583 0.8953
H 1.3122 -0.2291 1.6099
H 0.4603 1.8543 1.4763
N -0.1985 2.8026 -0.2297
H -0.5121 -1.3879 -1.1525
H 1.6399 3.5682 0.3911
H 1.6884 2.8284 -1.2199
C -0.7421 -1.9204 -0.2278
H -0.1077 -5.1844 1.2998
H -0.5034 1.9630 -2.1650
C -0.5409 -4.1938 1.1927
H -1.1894 3.5750 -1.8896
C 1.0800 3.4253 -0.5320
H -1.8223 -2.0351 -0.1293
H 0.9024 4.4013 -0.9806
C -0.9969 2.6078 -1.4284
O 0.6714 0.6120 -0.1537
C 0.9362 -0.5052 0.6224
H -1.0647 1.2381 0.7846
S -0.0521 -3.5997 -0.4272
O 1.4267 -3.4660 -0.3965
H -1.9526 2.1607 -1.1580
H -1.6272 -4.2514 1.2431
H -0.1454 -3.5144 1.9434
H 1.6537 -1.1167 0.0827
C -0.0729 1.6258 0.5488
SMILES: CN(C)COCOC[S@](C)=O

26
C8H14FNO2
O -1.7801 1.2437 0.3815
H 1.9671 -2.1131 -0.9617
H 1.0811 -0.4567 -2.4194
C -1.3297 -1.7363 -1.1122
H 0.0190 -3.0948 -2.0979
O -0.8081 -0.5061 -1.6309
H 0.0891 3.3694 0.9112
H 0.9451 -1.5771 0.3850
H -1.7061 -1.5671 -0.1003
C 0.5329 1.3729 0.3338
N -0.5649 0.6570 0.9160
H -0.2960 -3.5221 -0.4082
C -0.1534 -2.6939 -1.0990
C 0.6154 -0.4686 -1.4313
H -1.5021 0.2156 2.7045
H -0.8579 1.8669 2.6404
H 1.6963 3.1565 0.2014
F 2.0727 1.3991 -1.4002
C 0.9547 2.7089 0.8560
H -1.8093 0.8114 -0.4849
H 0.2487 0.4808 2.8084
C 1.0506 0.7963 -0.7512
C 0.9766 -1.7573 -0.6877
C -0.6769 0.8280 2.3519
H 1.3813 2.6312 1.8560
H -2.1463 -2.0446 -1.7611
SMILES: C/C(=C(\F)[C@H]1CCCO1)N(C)O